Computed positions (nm), relaxed molecules. Atoms in the order of the SMILES, hydrogens last

# CC(C)(C)[C@@H]1C(=O)OC[C@H]1CCO

Angles: C1–C2–C3 108°, C1–C2–C4 109°, C1–C2–C5 110°, C3–C2–C4 110°, C3–C2–C5 108°, C4–C2–C5 111°, C2–C5–C6 113°, C2–C5–C10 116°, C6–C5–C10 103°, C5–C6–O7 128°, C5–C6–O8 110°, O7–C6–O8 122°, C6–O8–C9 111°, O8–C9–C10 107°, C5–C10–C9 103°, C5–C10–C11 112°, C9–C10–C11 111°, C10–C11–C12 113°, C11–C12–O13 107°

C1: at (-0.1052, 0.2194, -0.1312)
C2: at (-0.0080, 0.1054, -0.1011)
C3: at (-0.0297, -0.0047, -0.2049)
C4: at (0.1353, 0.1578, -0.1107)
C5: at (-0.0368, 0.0466, 0.0393)
C6: at (-0.0261, 0.1504, 0.1502)
O7: at (-0.0992, 0.2429, 0.1719)
O8: at (0.0813, 0.1251, 0.2285)
C9: at (0.1531, 0.0106, 0.1808)
C10: at (0.0583, -0.0642, 0.0867)
C11: at (-0.0156, -0.1760, 0.1599)
C12: at (-0.0994, -0.2621, 0.0680)
O13: at (-0.0112, -0.3230, -0.0256)
H14: at (-0.2086, 0.1859, -0.1218)
H15: at (-0.0915, 0.3034, -0.0636)
H16: at (-0.0899, 0.2540, -0.2335)
H17: at (-0.0099, 0.0345, -0.3048)
H18: at (0.0350, -0.0907, -0.1887)
H19: at (-0.1332, -0.0394, -0.2027)
H20: at (0.1546, 0.2343, -0.0352)
H21: at (0.2085, 0.0778, -0.0989)
H22: at (0.1516, 0.2030, -0.2086)
H23: at (-0.1404, 0.0123, 0.0387)
H24: at (0.2430, 0.0455, 0.1303)
H25: at (0.1816, -0.0484, 0.2676)
H26: at (0.1143, -0.1081, 0.0044)
H27: at (0.0569, -0.2406, 0.2099)
H28: at (-0.0800, -0.1334, 0.2374)
H29: at (-0.1519, -0.3381, 0.1264)
H30: at (-0.1743, -0.2017, 0.0160)
H31: at (-0.0628, -0.3782, -0.0846)

# N#C[C@@H](C=O)Cc1ccco1

Angles: N1–C2–C3 178°, C2–C3–C4 109°, C2–C3–C6 112°, C4–C3–C6 112°, C3–C4–O5 123°, C3–C6–C7 112°, C6–C7–C8 134°, C6–C7–O11 116°, C8–C7–O11 110°, C7–C8–C9 106°, C8–C9–C10 106°, C9–C10–O11 111°, C7–O11–C10 107°

C3 [C@@H]: H12, C4, C6 clockwise seen from C2

N1: at (-0.1875, -0.0572, 0.2351)
C2: at (-0.0857, -0.0185, 0.1963)
C3: at (0.0458, 0.0272, 0.1511)
C4: at (0.1453, 0.0145, 0.2661)
O5: at (0.2566, -0.0282, 0.2516)
C6: at (0.0926, -0.0464, 0.0248)
C7: at (0.0050, -0.0181, -0.0913)
C8: at (-0.0803, -0.0935, -0.1649)
C9: at (-0.1386, -0.0056, -0.2619)
C10: at (-0.0844, 0.1163, -0.2392)
O11: at (0.0035, 0.1111, -0.1352)
H12: at (0.0372, 0.1342, 0.1294)
H13: at (0.1086, 0.0489, 0.3643)
H14: at (0.0940, -0.1535, 0.0436)
H15: at (0.1950, -0.0153, 0.0047)
H16: at (-0.0998, -0.1984, -0.1513)
H17: at (-0.2108, -0.0300, -0.3376)
H18: at (-0.0965, 0.2125, -0.2855)

# C=C[C@@H](CCO)OC/C=C/C#CC

Angles: C1–C2–C3 124°, C2–C3–C4 112°, C2–C3–O7 110°, C4–C3–O7 107°, C3–C4–C5 113°, C4–C5–O6 113°, C3–O7–C8 114°, O7–C8–C9 112°, C8–C9–C10 123°, C9–C10–C11 124°, C10–C11–C12 179°, C11–C12–C13 179°

C3 [C@@H]: H17, C4, O7 clockwise seen from C2
C9=C10 E: C8 and C11 on opposite sides

C1: at (-0.0371, -0.2771, 0.1347)
C2: at (0.0806, -0.2153, 0.1414)
C3: at (0.0982, -0.0674, 0.1251)
C4: at (0.1543, -0.0027, 0.2506)
C5: at (0.1778, 0.1469, 0.2357)
O6: at (0.2927, 0.1772, 0.1589)
O7: at (0.1904, -0.0395, 0.0188)
C8: at (0.1408, -0.0722, -0.1107)
C9: at (0.0289, 0.0175, -0.1523)
C10: at (-0.0925, -0.0284, -0.1853)
C11: at (-0.2007, 0.0548, -0.2262)
C12: at (-0.2942, 0.1232, -0.2610)
C13: at (-0.4059, 0.2071, -0.3030)
H14: at (-0.1281, -0.2218, 0.1149)
H15: at (-0.0458, -0.3837, 0.1494)
H16: at (0.1714, -0.2715, 0.1603)
H17: at (0.0014, -0.0219, 0.1012)
H18: at (0.2483, -0.0512, 0.2781)
H19: at (0.0829, -0.0204, 0.3314)
H20: at (0.1940, 0.1917, 0.3336)
H21: at (0.0886, 0.1937, 0.1923)
H22: at (0.2877, 0.1211, 0.0809)
H23: at (0.2263, -0.0602, -0.1770)
H24: at (0.1088, -0.1766, -0.1140)
H25: at (0.0489, 0.1241, -0.1543)
H26: at (-0.1115, -0.1351, -0.1815)
H27: at (-0.3697, 0.2999, -0.3470)
H28: at (-0.4670, 0.1557, -0.3769)
H29: at (-0.4692, 0.2322, -0.2180)

# O=C(/C=C/CF)OC[SiH3]

Angles: O1–C2–C3 126°, O1–C2–O7 124°, C3–C2–O7 111°, C2–C3–C4 120°, C3–C4–C5 125°, C4–C5–F6 111°, C2–O7–C8 115°, O7–C8–Si9 107°

C3=C4 E: C2 and C5 on opposite sides

O1: at (0.0055, -0.1546, -0.1007)
C2: at (0.0043, -0.0566, -0.0305)
C3: at (0.0498, -0.0501, 0.1099)
C4: at (0.0975, -0.1597, 0.1686)
C5: at (0.1460, -0.1658, 0.3089)
F6: at (0.1361, -0.0429, 0.3710)
O7: at (-0.0401, 0.0639, -0.0716)
C8: at (-0.0868, 0.0676, -0.2080)
Si9: at (-0.1442, 0.2432, -0.2431)
H10: at (0.0432, 0.0444, 0.1614)
H11: at (0.1018, -0.2519, 0.1117)
H12: at (0.0872, -0.2374, 0.3665)
H13: at (0.2506, -0.1966, 0.3118)
H14: at (-0.1673, -0.0050, -0.2208)
H15: at (-0.0061, 0.0370, -0.2748)
H16: at (-0.1918, 0.2480, -0.3827)
H17: at (-0.0318, 0.3369, -0.2256)
H18: at (-0.2540, 0.2793, -0.1518)

# O=C(O)CC(=O)OC(=O)CC1CCC1

Angles: O1–C2–O3 123°, O1–C2–C4 127°, O3–C2–C4 110°, C2–C4–C5 115°, C4–C5–O6 122°, C4–C5–O7 119°, O6–C5–O7 118°, C5–O7–C8 122°, O7–C8–O9 123°, O7–C8–C10 110°, O9–C8–C10 127°, C8–C10–C11 113°, C10–C11–C12 118°, C10–C11–C14 119°, C12–C11–C14 88°, C11–C12–C13 88°, C12–C13–C14 88°, C11–C14–C13 88°

O1: at (0.0438, 0.1049, -0.1946)
C2: at (-0.0545, 0.1646, -0.2296)
O3: at (-0.1141, 0.1445, -0.3482)
C4: at (-0.1291, 0.2693, -0.1511)
C5: at (-0.0562, 0.3237, -0.0306)
O6: at (-0.0433, 0.4407, -0.0109)
O7: at (0.0029, 0.2358, 0.0567)
C8: at (-0.0410, 0.1059, 0.0711)
O9: at (-0.1530, 0.0719, 0.0457)
C10: at (0.0682, 0.0204, 0.1272)
C11: at (0.0276, -0.1243, 0.1403)
C12: at (0.1366, -0.2265, 0.1796)
C13: at (0.0718, -0.3265, 0.0814)
C14: at (0.0039, -0.2065, 0.0116)
H15: at (-0.0636, 0.0756, -0.3932)
H16: at (-0.2234, 0.2248, -0.1193)
H17: at (-0.1513, 0.3538, -0.2157)
H18: at (0.1541, 0.0313, 0.0607)
H19: at (0.0976, 0.0635, 0.2232)
H20: at (-0.0587, -0.1336, 0.2064)
H21: at (0.1449, -0.2546, 0.2844)
H22: at (0.2344, -0.1940, 0.1436)
H23: at (-0.0014, -0.3893, 0.1318)
H24: at (0.1379, -0.3893, 0.0223)
H25: at (-0.0987, -0.2178, -0.0225)
H26: at (0.0649, -0.1679, -0.0703)

# O=C(Cc1ccccc1)NCS

Angles: O1–C2–C3 121°, O1–C2–N10 122°, C3–C2–N10 117°, C2–C3–C4 116°, C3–C4–C5 121°, C3–C4–C9 121°, C5–C4–C9 119°, C4–C5–C6 121°, C5–C6–C7 120°, C6–C7–C8 120°, C7–C8–C9 120°, C4–C9–C8 121°, C2–N10–C11 119°, N10–C11–S12 115°

O1: at (-0.1410, 0.2790, 0.0058)
C2: at (-0.0858, 0.1710, -0.0060)
C3: at (0.0640, 0.1562, 0.0175)
C4: at (0.1187, 0.0165, 0.0106)
C5: at (0.1745, -0.0324, -0.1076)
C6: at (0.2214, -0.1631, -0.1152)
C7: at (0.2130, -0.2467, -0.0045)
C8: at (0.1577, -0.1990, 0.1139)
C9: at (0.1109, -0.0682, 0.1212)
N10: at (-0.1533, 0.0590, -0.0427)
C11: at (-0.2966, 0.0630, -0.0528)
S12: at (-0.3839, 0.0668, 0.1069)
H13: at (0.1125, 0.2205, -0.0559)
H14: at (0.0829, 0.2007, 0.1152)
H15: at (0.1809, 0.0324, -0.1940)
H16: at (0.2647, -0.1993, -0.2073)
H17: at (0.2497, -0.3482, -0.0102)
H18: at (0.1511, -0.2634, 0.2005)
H19: at (0.0681, -0.0313, 0.2135)
H20: at (-0.1075, -0.0298, -0.0319)
H21: at (-0.3312, -0.0262, -0.1041)
H22: at (-0.3252, 0.1509, -0.1095)
H23: at (-0.3457, 0.1914, 0.1368)

# CC(=O)Cc1ccc(-c2ccco2)cc1

Angles: C1–C2–O3 122°, C1–C2–C4 116°, O3–C2–C4 121°, C2–C4–C5 110°, C4–C5–C6 120°, C4–C5–C15 122°, C6–C5–C15 119°, C5–C6–C7 121°, C6–C7–C8 121°, C7–C8–C9 120°, C7–C8–C14 119°, C9–C8–C14 121°, C8–C9–C10 133°, C8–C9–O13 117°, C10–C9–O13 110°, C9–C10–C11 107°, C10–C11–C12 106°, C11–C12–O13 111°, C9–O13–C12 107°, C8–C14–C15 120°, C5–C15–C14 121°

C1: at (0.3110, 0.0556, 0.2555)
C2: at (0.1812, 0.1106, 0.3082)
O3: at (0.1700, 0.2250, 0.3463)
C4: at (0.0624, 0.0159, 0.3078)
C5: at (0.0100, -0.0002, 0.1672)
C6: at (-0.0455, 0.1093, 0.1006)
C7: at (-0.0913, 0.0973, -0.0294)
C8: at (-0.0830, -0.0250, -0.0970)
C9: at (-0.1317, -0.0369, -0.2336)
C10: at (-0.1982, 0.0480, -0.3169)
C11: at (-0.2179, -0.0225, -0.4396)
C12: at (-0.1620, -0.1446, -0.4219)
O13: at (-0.1091, -0.1555, -0.2973)
C14: at (-0.0274, -0.1345, -0.0308)
C15: at (0.0187, -0.1217, 0.0997)
H16: at (0.3855, 0.1343, 0.2498)
H17: at (0.2954, 0.0111, 0.1571)
H18: at (0.3461, -0.0237, 0.3216)
H19: at (0.0928, -0.0814, 0.3467)
H20: at (-0.0139, 0.0582, 0.3729)
H21: at (-0.0517, 0.2047, 0.1513)
H22: at (-0.1334, 0.1834, -0.0794)
H23: at (-0.2302, 0.1480, -0.2937)
H24: at (-0.2667, 0.0130, -0.5286)
H25: at (-0.1516, -0.2310, -0.4849)
H26: at (-0.0207, -0.2296, -0.0815)
H27: at (0.0612, -0.2076, 0.1499)

# O=C1NC(=O)[C@H](S)[C@@H]1[SiH3]

Angles: O1–C2–N3 125°, O1–C2–C8 128°, N3–C2–C8 107°, C2–N3–C4 114°, N3–C4–O5 126°, N3–C4–C6 107°, O5–C4–C6 127°, C4–C6–S7 111°, C4–C6–C8 105°, S7–C6–C8 116°, C2–C8–C6 104°, C2–C8–Si9 107°, C6–C8–Si9 117°

C6 [C@H]: H11, S7, C8 anticlockwise seen from C4

O1: at (0.0200, 0.1153, -0.2418)
C2: at (0.0060, 0.0373, -0.1512)
N3: at (-0.0886, -0.0645, -0.1488)
C4: at (-0.0825, -0.1454, -0.0376)
O5: at (-0.1587, -0.2346, -0.0107)
C6: at (0.0405, -0.1024, 0.0417)
S7: at (0.0061, -0.1008, 0.2196)
C8: at (0.0806, 0.0327, -0.0197)
Si9: at (0.0351, 0.1901, 0.0772)
H10: at (-0.1574, -0.0764, -0.2214)
H11: at (0.1175, -0.1769, 0.0215)
H12: at (-0.0809, -0.2025, 0.2133)
H13: at (0.1874, 0.0391, -0.0406)
H14: at (-0.1110, 0.1972, 0.0933)
H15: at (0.0834, 0.3037, -0.0028)
H16: at (0.1026, 0.1880, 0.2080)